Conformers (calculated, gas phase, atoms numbered as in the SMILES, hydrogens last, from a machine-learned potential, ±0.1 kcal/mol)

O/N=C(/O)c1ccc(B(O)O)cc1C[C@H](Cl)[C@@H](S)c1cn[nH]n1

conformer: shape | relative energy (kcal/mol)
1: H24-O1-N2-C3 -150°; N2-C3-O4-H25 3°; N2-C3-C5-C6 -93°; C7-C8-B9-O10 -8°; C8-B9-O10-H28 179°; hydrogen bond O1-H···N23 2.10 Å | 0.00
2: H24-O1-N2-C3 6°; N2-C3-O4-H25 -6°; N2-C3-C5-C6 -73°; C7-C8-B9-O10 -32°; C8-B9-O10-H28 -5° | 5.48
3: H24-O1-N2-C3 -179°; N2-C3-O4-H25 5°; N2-C3-C5-C6 57°; C7-C8-B9-O10 -148°; C8-B9-O10-H28 5° | 5.70

O/N=C(/O)c1cccnc1

1: H11-O1-N2-C3 175°; N2-C3-O4-H12 3°; N2-C3-C5-C6 28° | 0.00
2: H11-O1-N2-C3 174°; N2-C3-O4-H12 2°; N2-C3-C5-C6 -153° | 0.15
3: H11-O1-N2-C3 -174°; N2-C3-O4-H12 160°; N2-C3-C5-C6 -43° | 4.45
4: H11-O1-N2-C3 176°; N2-C3-O4-H12 -159°; N2-C3-C5-C6 -135° | 4.86

O/N=C(/OC(F)(F)F)c1ccccc1C[C@H](O)C(F)F

1: H21-O1-N2-C3 176°; N2-C3-O4-C5 7°; C3-O4-C5-F6 177°; N2-C3-C9-C10 75°; C13-C14-C15-C16 -80°; hydrogen bond O17-H···O1 2.10 Å | 0.00
2: H21-O1-N2-C3 177°; N2-C3-O4-C5 1°; C3-O4-C5-F6 180°; N2-C3-C9-C10 -115°; C13-C14-C15-C16 -75° | 0.07
3: H21-O1-N2-C3 -177°; N2-C3-O4-C5 -6°; C3-O4-C5-F6 -59°; N2-C3-C9-C10 -59°; C13-C14-C15-C16 -71° | 0.28
4: H21-O1-N2-C3 -179°; N2-C3-O4-C5 -4°; C3-O4-C5-F6 -61°; N2-C3-C9-C10 114°; C13-C14-C15-C16 75° | 1.02
5: H21-O1-N2-C3 -180°; N2-C3-O4-C5 -13°; C3-O4-C5-F6 66°; N2-C3-C9-C10 -76°; C13-C14-C15-C16 97° | 2.21

O/N=C(/c1csnn1)C(F)F

1: H12-O1-N2-C3 180°; N2-C3-C4-C5 -180°; N2-C3-C9-F10 121° | 0.00
2: H12-O1-N2-C3 -180°; N2-C3-C4-C5 0°; N2-C3-C9-F10 -59° | 0.47
3: H12-O1-N2-C3 -176°; N2-C3-C4-C5 47°; N2-C3-C9-F10 -82° | 1.68
4: H12-O1-N2-C3 177°; N2-C3-C4-C5 -42°; N2-C3-C9-F10 96° | 1.76

O/N=C(/c1nnns1)[C@H](COCn1ccnn1)[C@H]1CO1

1: H21-O1-N2-C3 -176°; N2-C3-C4-N5 179°; N2-C3-C9-C10 -117°; C3-C9-C10-O11 56°; C9-C10-O11-C12 63° | 0.00
2: H21-O1-N2-C3 -175°; N2-C3-C4-N5 -180°; N2-C3-C9-C10 -118°; C3-C9-C10-O11 63°; C9-C10-O11-C12 103° | 0.49
3: H21-O1-N2-C3 179°; N2-C3-C4-N5 175°; N2-C3-C9-C10 70°; C3-C9-C10-O11 63°; C9-C10-O11-C12 -174° | 3.06
4: H21-O1-N2-C3 -177°; N2-C3-C4-N5 -178°; N2-C3-C9-C10 -118°; C3-C9-C10-O11 49°; C9-C10-O11-C12 65° | 3.56

O/N=C(/c1nnns1)[C@H](COCn1ccnn1)[C@@H]1CO1

1: H21-O1-N2-C3 179°; N2-C3-C4-N5 179°; N2-C3-C9-C10 74°; C3-C9-C10-O11 65°; C9-C10-O11-C12 104° | 0.00
2: H21-O1-N2-C3 -168°; N2-C3-C4-N5 -172°; N2-C3-C9-C10 49°; C3-C9-C10-O11 59°; C9-C10-O11-C12 -152° | 0.46
3: H21-O1-N2-C3 -178°; N2-C3-C4-N5 -156°; N2-C3-C9-C10 -144°; C3-C9-C10-O11 56°; C9-C10-O11-C12 -178° | 0.60
4: H21-O1-N2-C3 -178°; N2-C3-C4-N5 -178°; N2-C3-C9-C10 -82°; C3-C9-C10-O11 -60°; C9-C10-O11-C12 180° | 0.92
5: H21-O1-N2-C3 177°; N2-C3-C4-N5 -163°; N2-C3-C9-C10 -142°; C3-C9-C10-O11 42°; C9-C10-O11-C12 -169° | 1.02